## Geometry, computed (gas phase, Å, at the energy minimum)

42
C12H20FN7O2
N -1.94 3.48 -0.28
C -1.58 -0.81 -2.44
H 2.90 -2.99 0.48
H 0.24 1.04 -3.13
N -1.46 2.39 0.32
H 1.42 -2.54 -2.53
C 0.25 -1.67 -0.91
N -2.37 4.70 1.63
H 1.27 -3.17 1.15
H -0.54 -2.00 -0.24
N -1.49 2.24 -1.92
H 1.52 0.66 -1.97
C 0.70 0.24 -2.56
H 3.31 -1.06 2.02
C 1.65 -1.64 3.33
H -0.51 0.12 1.89
C 2.03 -2.46 0.85
C 1.31 -0.46 1.22
N 0.06 -0.71 1.96
O -2.87 5.93 2.04
H -2.75 5.41 -0.31
N 0.54 -0.75 3.35
C 2.28 -1.41 1.96
H -2.28 -1.34 -1.79
H -1.33 -1.46 -3.27
C 1.45 -1.33 -0.04
H 1.56 0.60 1.15
H 2.31 -1.47 4.18
C -0.32 -0.45 -1.67
H 1.12 -0.48 -3.26
C 0.61 -2.82 -1.85
N -1.97 3.42 -1.60
F 1.25 -2.98 3.46
C -1.19 1.64 -0.74
H 0.96 -3.67 -1.26
H -2.05 0.08 -2.83
H 2.26 -0.92 -0.65
H -0.24 -3.15 -2.44
H -2.81 5.87 3.00
C -2.40 4.64 0.36
H -0.20 -1.15 3.92
O -0.69 0.44 -0.56

Structure: C[C@@H]([C@@H]1C[C@H]2[C@@H]1NN[C@H]2F)C(C)(C)Oc1nnn(/C=N/O)n1

52
C16H30F3NOSi
C 1.65 0.29 -1.44
H 3.71 -1.62 0.27
H 1.21 -3.53 -2.67
H -2.39 0.22 -0.96
H -0.45 -0.04 -1.39
C -2.35 1.69 2.22
C -2.83 0.67 -0.07
F -4.13 0.34 2.94
H -1.15 -2.43 1.69
H -3.99 2.22 3.55
H -3.27 1.62 -0.35
H -2.58 3.32 0.75
H -0.76 2.24 -1.33
H -1.73 1.51 3.10
C 0.29 0.42 -0.73
H 1.28 2.06 -2.66
H 0.79 -1.37 2.77
C 2.99 -2.29 -0.20
H 2.40 -0.57 2.96
H 4.04 -2.45 -3.15
C -1.80 0.83 1.05
C -3.79 1.63 2.66
H 2.40 0.77 -0.81
C 1.36 -0.45 2.66
H 0.40 -1.46 0.31
N -1.04 -0.38 1.30
H 0.42 -2.09 -3.29
H 0.05 -2.66 -1.67
H 4.43 -0.79 -2.72
F -4.65 2.06 1.69
O 1.33 0.02 1.37
F 0.80 0.47 3.53
H 3.51 -3.20 -0.48
H -2.12 -1.94 0.30
Si 2.26 -1.49 -1.74
H 2.24 -2.55 0.55
H 0.77 2.54 -0.52
H 3.26 -1.12 -3.99
H -3.65 0.03 0.26
H 0.90 0.55 -3.47
C -1.83 2.94 1.45
C -0.12 1.91 -0.51
C -0.81 1.97 0.83
H 2.58 1.05 -3.27
C 0.85 -2.53 -2.40
H -0.05 1.84 1.59
C -1.78 -1.64 1.29
C 0.21 -0.41 0.57
C 3.62 -1.45 -3.02
H -2.64 -1.53 1.94
H -1.44 3.77 2.04
C 1.60 1.03 -2.78

Structure: C[C@@H]([C@@H]1C[C@H]2C[C@@H](C(F)F)[C@]2(C)N(C)[C@@H]1OCF)[Si](C)(C)C

52
C16H30F3NOSi
C -0.04 4.09 0.08
H -0.73 -1.51 -2.77
C 2.75 3.34 -0.93
H 0.29 4.30 1.10
C 0.38 -3.44 0.87
F -2.89 2.04 -1.03
H 1.13 -1.16 1.14
C -1.98 -2.67 0.90
H -0.06 0.35 2.81
F 1.46 -4.05 -1.13
C -1.01 -2.10 -1.90
C -0.56 -2.24 0.53
H -2.60 0.60 -2.38
H -4.10 0.48 -1.37
C 0.19 -1.47 1.61
H 0.75 1.59 -2.93
H -1.56 -0.36 2.25
C -0.43 0.66 0.69
H -0.56 -3.09 -2.01
H -1.10 3.82 0.12
H -1.12 1.50 0.80
C -3.04 0.70 -1.38
H -0.20 -3.19 2.98
H 0.03 5.02 -0.48
H -1.98 -3.22 1.84
H 2.15 -2.53 -0.06
Si 0.98 2.76 -0.73
H -0.78 2.37 -2.47
C 1.81 1.52 1.62
H 2.78 1.93 1.35
H 2.80 4.12 -1.69
H 1.30 2.25 2.25
H -0.07 -4.43 0.81
H 1.53 -2.88 2.74
H 3.40 2.52 -1.26
H 1.53 0.43 -0.21
H -2.10 -2.21 -1.89
H -0.71 0.42 -1.45
C 0.54 -2.81 2.29
O -2.43 -0.11 -0.46
N -0.48 -1.47 -0.71
C 1.67 -3.49 0.10
H -2.65 -1.83 0.99
H 0.56 3.33 -3.08
C 0.99 1.20 0.36
H 3.16 3.74 -0.01
H 1.99 0.63 2.23
C -0.97 -0.12 -0.54
C 0.31 2.47 -2.46
C -0.51 -0.19 1.99
F 2.56 -4.31 0.74
H -2.36 -3.33 0.13

Structure: C[C@@H]([C@@H]1C[C@H]2C[C@H](C(F)F)[C@]2(C)N(C)[C@H]1OCF)[Si](C)(C)C

50
C17H28F3NS
H 4.44 -3.03 -0.61
H 3.30 0.08 0.74
C -1.83 3.61 -0.52
C 1.23 -1.94 0.24
H 2.72 -4.29 -1.89
H -3.47 4.14 -1.83
H 0.63 -2.13 1.14
F 1.83 -3.91 2.21
C 2.61 -2.57 0.43
C 2.57 -3.94 1.09
C 3.48 -2.57 -0.83
H 1.59 -0.19 -0.97
C -0.27 1.57 -0.44
H -1.08 3.90 -1.25
H 2.12 1.35 1.00
H -0.89 2.77 1.22
H -2.10 0.96 2.75
C -3.70 2.26 1.07
F 2.09 -4.93 0.33
C -3.16 3.30 -1.20
H -3.41 2.96 1.86
H -2.73 0.86 -0.20
H -4.47 1.61 1.50
C -2.47 1.46 0.68
H 1.64 -1.55 -2.69
H 0.01 0.85 2.13
S 0.30 -2.75 -1.10
H 0.69 2.10 -0.43
H 3.54 -3.10 -2.90
C 1.52 -2.60 -2.43
C 2.26 0.27 1.01
C 1.28 -0.41 0.05
C -1.96 0.50 1.77
C 2.85 -3.22 -2.06
H 2.11 -0.08 2.03
H 1.07 -3.10 -3.28
H -5.05 2.43 -0.62
H -3.04 2.44 -1.86
H -0.55 1.44 -1.49
C -0.13 0.18 0.22
H -4.71 3.95 0.17
C -4.25 3.01 -0.15
H -1.97 4.46 0.15
F 3.81 -4.31 1.46
H -0.82 -0.50 -0.30
C -1.33 2.40 0.29
H 3.69 -1.52 -1.07
H 3.14 -1.98 1.19
H -2.55 -0.42 1.75
N -0.54 0.17 1.62

Structure: C[C@@H]([C@H]1SCCC[C@@H]1C(F)(F)F)[C@@H]1C[C@H]2CCCC[C@@H]2CN1

51
C18H29F2NS
H -0.29 2.47 -0.54
N 3.19 -2.01 -4.11
C -3.59 1.96 3.07
C 1.92 -1.54 -3.50
C 3.09 -1.80 -2.65
H 0.55 -0.04 -4.21
H -3.70 2.91 5.04
H -3.41 2.96 2.67
C -1.24 1.46 3.23
H -1.00 2.46 2.85
C -3.42 1.96 4.60
C 0.32 -0.28 -1.15
C -2.09 0.88 1.11
C 0.68 -1.77 -0.83
H -1.98 1.88 0.67
F -1.20 -1.04 -2.83
H 2.68 -1.25 -0.11
H -0.23 -0.44 3.31
H 0.37 -2.40 -1.66
C -0.71 0.16 1.24
H 0.45 2.50 1.06
H 0.79 0.86 2.71
H 3.09 -2.99 -4.33
H 0.80 1.45 -2.30
H 2.38 -3.69 -1.93
C -2.53 1.01 2.56
H -2.80 0.33 0.50
H 0.03 -2.05 0.00
H 1.31 0.18 0.65
S -1.65 1.59 4.98
C 2.13 -2.14 -0.44
C 0.50 2.04 0.07
C 1.21 0.45 -2.19
H -4.03 1.18 5.06
C -0.22 0.47 2.70
H -1.80 -0.81 -0.96
H -0.91 -0.91 1.20
H 2.22 0.49 -4.07
H 2.09 -2.80 0.42
F -1.60 0.91 -1.94
H 3.89 -3.16 -1.17
H 1.45 2.33 -0.37
H -4.61 1.66 2.80
H 3.66 -0.93 -2.35
C 0.38 0.52 0.20
H -2.75 0.00 2.95
C -1.12 -0.34 -1.66
H 1.14 -2.28 -3.47
C 1.44 -0.12 -3.60
C 2.93 -2.82 -1.56
H 2.19 0.58 -1.71

Structure: C[C@@H]([C@@H]1C[C@@H]2CCS[C@H]2C1)[C@]1(C(F)F)CCC[C@H]2N[C@@H]2CC1

47
C16H28N2O
H -2.08 -0.41 0.31
H 2.59 0.81 2.60
C -1.95 -0.65 -0.75
H -1.22 1.81 0.32
H -2.75 -1.53 -3.22
C 0.83 0.69 3.86
H -1.01 1.74 -2.25
C -2.69 -1.93 -1.11
H 0.37 -0.25 1.59
C -0.22 1.38 0.49
H 0.59 1.30 -2.85
H -0.01 3.52 2.67
C -2.41 -2.33 -2.55
C 2.18 1.31 3.47
C -0.92 -2.55 -2.73
C 0.74 2.50 0.90
C 1.37 -2.13 -0.71
H 0.57 3.44 0.39
C -0.13 1.31 2.86
H 2.22 -1.71 -0.17
N -0.31 0.50 1.66
C 0.04 1.63 -1.97
H -2.97 -3.23 -2.82
H 1.75 3.23 3.97
H 2.93 1.28 4.26
H -2.37 -2.74 -0.44
H -3.76 -1.78 -0.94
C 0.22 0.67 -0.80
H 1.39 -3.21 -0.59
H -0.69 -2.86 -3.75
N 1.87 2.70 3.12
C 1.37 -1.70 -2.18
H 2.04 -0.86 -2.35
C -0.45 -0.71 -1.03
H -0.22 -0.58 -3.20
H 0.42 2.62 -1.72
H -0.61 -3.37 -2.07
H 0.57 0.99 4.88
H 1.77 2.19 0.70
H 1.68 -2.51 -2.85
C 0.58 2.64 2.42
H -1.11 1.52 3.30
H 1.29 0.47 -0.68
C -0.09 -1.31 -2.40
O 0.15 -1.66 -0.13
H 0.82 -0.40 3.82
H -2.36 0.17 -1.33

Structure: C[C@@H]([C@@H]1C[C@@H]2NCC[C@@H]2N1)[C@@]12CCCC[C@@H]1CCO2